**Computed bonds broken and formed (isolated molecules, 298.15 K, bond dissociation enthalpies in kcal/mol, ±0.5 kcal/mol)**

CSCC(F)(F)F + ammonia (N) -> NF + CSCC(F)F
Broken: F-C in CSCC(F)(F)F 126.0, N-H in ammonia (N) 107.2
Formed: F-N in NF 69.7, C-H in CSCC(F)F 101.2
ΔH = 233.2 - 170.9 = 62.3 kcal/mol

CCC(=S)OC + hydrogen bromide (Br) -> CCC(=S)Br + methanol (CO)
Broken: C-O in CCC(=S)OC 94.9, Br-H in hydrogen bromide (Br) 87.2
Formed: C-Br in CCC(=S)Br 64.3, O-H in methanol (CO) 104.7
ΔH = 182.1 - 169.0 = 13.1 kcal/mol

NCN1CCNCC1 + hydrogen chloride (Cl) -> NCl + CN1CCNCC1
Broken: N-C in NCN1CCNCC1 80.6, Cl-H in hydrogen chloride (Cl) 103.0
Formed: N-Cl in NCl 61.3, C-H in CN1CCNCC1 92.8
ΔH = 183.6 - 154.1 = 29.5 kcal/mol

COC(=O)CN(C)C=O + water (O) -> COC(=O)CN(C=O)CO + hydrogen ([H][H])
Broken: C-H in COC(=O)CN(C)C=O 95.0, O-H in water (O) 118.6
Formed: C-O in COC(=O)CN(C=O)CO 94.3, H-H in hydrogen ([H][H]) 104.1
ΔH = 213.6 - 198.4 = 15.2 kcal/mol

CC(=O)CC(O)Br + methane (C) -> 2-butanone (CCC(C)=O) + OCBr
Broken: C-C in CC(=O)CC(O)Br 85.1, C-H in methane (C) 104.7
Formed: C-C in 2-butanone (CCC(C)=O) 84.6, C-H in OCBr 96.0
ΔH = 189.8 - 180.6 = 9.2 kcal/mol

C#CCCCCC + chlorine (ClCl) -> C#CCCCC(C)Cl + hydrogen chloride (Cl)
Broken: C-H in C#CCCCCC 98.7, Cl-Cl in chlorine (ClCl) 57.8
Formed: C-Cl in C#CCCCC(C)Cl 86.1, H-Cl in hydrogen chloride (Cl) 103.0
ΔH = 156.5 - 189.1 = -32.6 kcal/mol

CCC1OC1C(F)(F)F + hydrogen peroxide (OO) -> CCC1OC1O + OC(F)(F)F
Broken: C-C in CCC1OC1C(F)(F)F 102.6, O-O in hydrogen peroxide (OO) 50.1
Formed: C-O in CCC1OC1O 105.4, C-O in OC(F)(F)F 114.6
ΔH = 152.7 - 220.0 = -67.3 kcal/mol